# Isomers, calculated (isolated molecules, 298.15 K)

## C9H12O3 (±0.01 eV)

| isomer | ΔH relative to the lowest isomer listed (eV) |
| --- | --- |
| CO[C@@H]1C=C[C@H](OC(C)=O)C=C1 | 0.000 |
| CO[C@@H]1C=C[C@@H](OC(C)=O)C=C1 | 0.000 |

## C6H3F3N2O2 (±0.02 eV)

| isomer | ΔH relative to the lowest isomer listed (eV) |
| --- | --- |
| O=C(O)c1cnc(C(F)(F)F)nc1 | 0.000 |
| O=C(O)c1nccc(C(F)(F)F)n1 | 0.092 |
| O=C(O)c1ccc(C(F)(F)F)nn1 | 0.860 |
| O=[N+]([O-])c1cccc(C(F)(F)F)n1 | 3.143 |
| O=[N+]([O-])c1cc(C(F)(F)F)ccn1 | 3.163 |
| O=[N+]([O-])c1cncc(C(F)(F)F)c1 | 3.177 |

## C7H10O (±0.008 eV)

| isomer | ΔH relative to the lowest isomer listed (eV) |
| --- | --- |
| C#CC/C=C/CCO | 0.000 |
| C#CC/C=C\CCO | 0.052 |

## C3H8BrNOS (±0.007 eV)

| isomer | ΔH relative to the lowest isomer listed (eV) |
| --- | --- |
| C[S@](=O)[C@@H](N)CBr | 0.000 |
| C[S@](=O)[C@H](N)CBr | 0.032 |

## C16H18S (±0.012 eV)

| isomer | ΔH relative to the lowest isomer listed (eV) |
| --- | --- |
| CC(C)(C)c1cccc(/C=C/c2cccs2)c1 | 0.000 |
| CC(C)(C)c1cccc(/C=C\c2cccs2)c1 | 0.130 |

## C5H4F4O3 (±0.01 eV)

| isomer | ΔH relative to the lowest isomer listed (eV) |
| --- | --- |
| O=C(/C=C(\O)OC(F)(F)F)CF | 0.000 |
| O=C(/C=C(/O)OC(F)(F)F)CF | 0.649 |

## C8H17N3O3S (±0.011 eV)

| isomer | ΔH relative to the lowest isomer listed (eV) |
| --- | --- |
| CC(=O)[C@H]1S[C@@H](C(N)N)[C@]1(CN)OCO | 0.000 |
| CC(=O)[C@H]1S[C@H](C(N)N)[C@@]1(CN)OCO | 0.081 |
| CC(=O)[C@H]1S[C@@H](C(N)N)[C@@]1(CN)OCO | 0.130 |
| CC(=O)[C@H]1S[C@H](C(N)N)[C@]1(CN)OCO | 0.225 |

## C14H17NO4 (±0.013 eV)

| isomer | ΔH relative to the lowest isomer listed (eV) |
| --- | --- |
| O=C(O)[C@H]1COCC[C@@H]1/C(=C/c1ccccc1)NO | 0.000 |
| O=C(O)[C@H]1COCC[C@H]1/C(=C\c1ccccc1)NO | 0.153 |
| O=C(O)[C@H]1COCC[C@@H]1/C(=C\c1ccccc1)NO | 0.171 |
| O=C(O)[C@H]1COCC[C@H]1/C(=C/c1ccccc1)NO | 0.206 |